Calculated conformers (gas phase, atoms numbered as in the SMILES, hydrogens last, ±0.4 kJ/mol)

**C=C/C=C(/NC(C)=O)C(=O)O**

conformer	shape	ΔE (kJ/mol)
1	C1-C2-C3-C4 179°; C3-C4-N5-C6 -2°; C4-N5-C6-C7 -177°; C3-C4-C9-O10 -179°; C4-C9-O11-H20 -180°; hydrogen bond N5-H···O10 2.07 Å	0.0
2	C1-C2-C3-C4 -180°; C3-C4-N5-C6 2°; C4-N5-C6-C7 178°; C3-C4-C9-O10 0°; C4-C9-O11-H20 -180°	6.2
3	C1-C2-C3-C4 -179°; C3-C4-N5-C6 136°; C4-N5-C6-C7 180°; C3-C4-C9-O10 -34°; C4-C9-O11-H20 178°	18.6
4	C1-C2-C3-C4 169°; C3-C4-N5-C6 -2°; C4-N5-C6-C7 -173°; C3-C4-C9-O10 158°; C4-C9-O11-H20 -7°	19.6
5	C1-C2-C3-C4 54°; C3-C4-N5-C6 7°; C4-N5-C6-C7 174°; C3-C4-C9-O10 -175°; C4-C9-O11-H20 178°; hydrogen bond N5-H···O10 2.07 Å	25.7

**N#CC[C@@H](CC=O)Oc1ccccc1**

conformer	shape	ΔE (kJ/mol)
1	C2-C3-C4-C5 -52°; C3-C4-C5-C6 -67°; C4-C5-C6-O7 -3°; C3-C4-O8-C9 71°; C4-O8-C9-C10 13°	0.0
2	C2-C3-C4-C5 -56°; C3-C4-C5-C6 -70°; C4-C5-C6-O7 -3°; C3-C4-O8-C9 165°; C4-O8-C9-C10 -12°	0.1
3	C2-C3-C4-C5 66°; C3-C4-C5-C6 -168°; C4-C5-C6-O7 13°; C3-C4-O8-C9 79°; C4-O8-C9-C10 6°	3.3
4	C2-C3-C4-C5 178°; C3-C4-C5-C6 -74°; C4-C5-C6-O7 0°; C3-C4-O8-C9 160°; C4-O8-C9-C10 -1°	4.7

**N#C[C@@H]1CN(Cc2ccccc2)CCO1**

conformer	shape	ΔE (kJ/mol)
1	C4-N5-C6-C7 -66°; N5-C6-C7-C8 -42°; C2 on C3 axial; C6 on N5 equatorial	0.0
2	C4-N5-C6-C7 -170°; N5-C6-C7-C8 51°; C2 on C3 axial; C6 on N5 equatorial	1.1
3	C4-N5-C6-C7 62°; N5-C6-C7-C8 -90°; C2 on C3 axial; C6 on N5 equatorial	6.6
4	C4-N5-C6-C7 165°; N5-C6-C7-C8 129°; C2 on C3 axial; C6 on N5 axial	15.1

**N#C[C@@](O)(CCO)Cc1ccncc1**

conformer	shape	ΔE (kJ/mol)
1	C2-C3-O4-H15 79°; C2-C3-C5-C6 -52°; C3-C5-C6-O7 -58°; C5-C6-O7-H20 168°; C2-C3-C8-C9 -172°; hydrogen bond O4-H···O7 1.89 Å	0.0
2	C2-C3-O4-H15 -70°; C2-C3-C5-C6 50°; C3-C5-C6-O7 68°; C5-C6-O7-H20 -180°; C2-C3-C8-C9 65°	10.3
3	C2-C3-O4-H15 155°; C2-C3-C5-C6 178°; C3-C5-C6-O7 58°; C5-C6-O7-H20 -178°; C2-C3-C8-C9 -68°; hydrogen bond O4-H···O7 1.89 Å	12.6
4	C2-C3-O4-H15 158°; C2-C3-C5-C6 173°; C3-C5-C6-O7 56°; C5-C6-O7-H20 179°; C2-C3-C8-C9 56°; hydrogen bond O4-H···O7 1.92 Å	15.1
5	C2-C3-O4-H15 -172°; C2-C3-C5-C6 50°; C3-C5-C6-O7 69°; C5-C6-O7-H20 -176°; C2-C3-C8-C9 173°	15.1

**O=C(O)CC1C=COC=C1**

conformer	shape	ΔE (kJ/mol)
1	O1-C2-O3-H11 1°; O1-C2-C4-C5 8°; C2-C4-C5-C6 -172°	0.0
2	O1-C2-O3-H11 1°; O1-C2-C4-C5 123°; C2-C4-C5-C6 -60°	4.6
3	O1-C2-O3-H11 -2°; O1-C2-C4-C5 87°; C2-C4-C5-C6 -59°	7.9
4	O1-C2-O3-H11 -174°; O1-C2-C4-C5 130°; C2-C4-C5-C6 -50°	18.5
5	O1-C2-O3-H11 179°; O1-C2-C4-C5 -11°; C2-C4-C5-C6 173°	19.3

**Cc1ncc(/C(=C/[C@@H]2C[C@@H](N)C[C@@H]2NN)N(C)C)cn1**

conformer	shape	ΔE (kJ/mol)
1	C4-C5-C6-C7 -38°; C6-C7-C8-C9 -139°; C9-C10-N11-H30 -64°; C12-C13-N14-N15 -53°; C13-N14-N15-H36 97°	0.0
2	C4-C5-C6-C7 45°; C6-C7-C8-C9 -114°; C9-C10-N11-H30 56°; C12-C13-N14-N15 68°; C13-N14-N15-H36 -31°	8.4
3	C4-C5-C6-C7 -133°; C6-C7-C8-C9 -114°; C9-C10-N11-H30 67°; C12-C13-N14-N15 71°; C13-N14-N15-H36 84°	8.5
4	C4-C5-C6-C7 53°; C6-C7-C8-C9 167°; C9-C10-N11-H30 -66°; C12-C13-N14-N15 -70°; C13-N14-N15-H36 -37°	11.6
5	C4-C5-C6-C7 -109°; C6-C7-C8-C9 -134°; C9-C10-N11-H30 55°; C12-C13-N14-N15 66°; C13-N14-N15-H36 86°	14.8